Relaxed molecules: calculated positions (pm); atoms in the order of the SMILES, hydrogens last

O=C[C@@H]1C[C@@H]1c1ccc([N+](=O)[O-])cc1:

23
O=C[C@@H]1C[C@@H]1c1ccc([N+](=O)[O-])cc1
O -153.6 48.8 234.0
C -235.8 -2.7 161.7
C -219.5 -135.7 99.4
C -105.7 -222.7 144.6
C -95.8 -160.2 10.0
C -1.0 -51.8 -26.0
C 88.4 5.1 64.8
C 175.8 105.4 25.0
C 172.7 148.0 -106.7
N 265.1 253.7 -149.4
O 257.7 291.9 -265.4
O 343.8 297.1 -66.7
C 85.3 93.9 -199.8
C -1.0 -6.1 -158.1
H -329.5 50.1 137.1
H -310.5 -182.3 64.7
H -45.8 -180.7 224.0
H -123.1 -329.0 149.5
H -118.9 -225.3 -73.2
H 89.8 -27.8 167.5
H 245.2 150.4 94.0
H 86.2 129.9 -301.4
H -69.7 -49.9 -229.4

Bonds of each atom but hydrogen, with their lengths:
O1: C2 121.0
C2: O1 121.0, C3 147.8, H15 110.3
C3: C2 147.8, C4 150.2, C5 154.6, H16 108.0
C4: C3 150.2, C5 148.7, H17 108.0, H18 107.8
C5: C3 154.6, C4 148.7, C6 148.4, H19 108.1
C6: C5 148.4, C7 139.6, C14 139.8
C7: C6 139.6, C8 138.9, H20 107.9
C8: C7 138.9, C9 138.5, H21 107.7
C9: C8 138.5, N10 146.7, C13 138.7
N10: C9 146.7, O11 122.4, O12 122.1
O11: N10 122.4
O12: N10 122.1
C13: C9 138.7, C14 138.5, H22 107.8
C14: C6 139.8, C13 138.5, H23 108.3

Angles: O1–C2–C3 124°, C2–C3–C4 119°, C2–C3–C5 118°, C4–C3–C5 58°, C3–C4–C5 62°, C3–C5–C4 59°, C3–C5–C6 122°, C4–C5–C6 125°, C5–C6–C7 123°, C5–C6–C14 118°, C7–C6–C14 119°, C6–C7–C8 121°, C7–C8–C9 119°, C8–C9–N10 119°, C8–C9–C13 122°, N10–C9–C13 119°, C9–N10–O11 118°, C9–N10–O12 118°, O11–N10–O12 125°, C9–C13–C14 118°, C6–C14–C13 121°

CSC/C(O)=C\C(F)F:

17
CSC/C(O)=C\C(F)F
C 204.5 -66.0 -104.6
S 109.5 47.4 -207.5
C -46.9 44.4 -116.2
C -30.5 95.0 24.1
O 38.0 211.5 34.9
C -77.6 37.7 135.2
C -156.8 -86.8 139.2
F -86.7 -186.1 201.9
F -269.7 -68.5 213.3
H 304.3 -71.2 -147.6
H 159.8 -165.0 -105.7
H 211.1 -29.4 -2.4
H -113.1 111.0 -171.8
H -88.6 -55.9 -119.1
H 88.7 223.1 -46.7
H -58.2 84.4 230.8
H -187.6 -125.3 42.2

Bonds of each atom but hydrogen, with their lengths:
C1: S2 180.2, H10 108.8, H11 108.6, H12 108.8
S2: C1 180.2, C3 181.1
C3: S2 181.1, C4 150.0, H13 109.1, H14 108.7
C4: C3 150.0, O5 135.6, C6 133.6
O5: C4 135.6, H15 96.8
C6: C4 133.6, C7 147.6, H16 108.2
C7: C6 147.6, F8 136.8, F9 136.3, H17 108.8
F8: C7 136.8
F9: C7 136.3

Angles: C1–S2–C3 99°, S2–C3–C4 112°, C3–C4–O5 115°, C3–C4–C6 126°, O5–C4–C6 119°, C4–C6–C7 125°, C6–C7–F8 110°, C6–C7–F9 110°, F8–C7–F9 106°

CC(=O)CN(C)/C=C/c1ccc(C#N)cc1:

30
CC(=O)CN(C)/C=C/c1ccc(C#N)cc1
C -22.9 -333.9 -352.9
C 19.5 -214.4 -271.6
O 123.9 -209.9 -211.1
C -77.1 -96.1 -271.3
N -28.2 21.4 -205.0
C 80.7 91.9 -269.0
C -37.4 25.8 -68.3
C 39.0 99.8 14.8
C 17.6 108.1 158.6
C -102.6 70.6 220.9
C -117.6 77.9 358.2
C -12.9 125.1 437.8
C -29.1 134.2 579.8
N -42.7 141.8 694.7
C 106.7 164.7 377.7
C 120.9 156.2 240.3
H -13.6 -310.0 -458.9
H 40.6 -418.7 -329.6
H -127.5 -358.6 -334.4
H -102.8 -72.2 -375.0
H -169.8 -129.1 -223.6
H 77.6 196.9 -240.2
H 178.0 50.2 -241.8
H 68.3 85.4 -376.8
H -117.2 -35.6 -28.2
H 124.2 153.9 -24.3
H -186.4 37.6 161.1
H -210.8 48.8 404.5
H 187.5 201.9 439.0
H 214.2 186.4 194.5

Bonds of each atom but hydrogen, with their lengths:
C1: C2 150.6, H17 109.1, H18 108.5, H19 109.1
C2: C1 150.6, O3 120.7, C4 152.7
O3: C2 120.7
C4: C2 152.7, N5 143.5, H20 109.5, H21 109.4
N5: C4 143.5, C6 144.7, C7 137.1
C6: N5 144.7, H22 108.9, H23 109.3, H24 108.7
C7: N5 137.1, C8 135.0, H25 108.4
C8: C7 135.0, C9 145.6, H26 108.2
C9: C8 145.6, C10 140.5, C16 140.2
C10: C9 140.5, C11 138.3, H27 108.1
C11: C10 138.3, C12 139.7, H28 108.1
C12: C11 139.7, C13 143.2, C15 139.6
C13: C12 143.2, N14 116.0
N14: C13 116.0
C15: C12 139.6, C16 138.4, H29 108.0
C16: C9 140.2, C15 138.4, H30 108.2

Angles: C1–C2–O3 123°, C1–C2–C4 116°, O3–C2–C4 121°, C2–C4–N5 115°, C4–N5–C6 117°, C4–N5–C7 118°, C6–N5–C7 118°, N5–C7–C8 126°, C7–C8–C9 124°, C8–C9–C10 123°, C8–C9–C16 119°, C10–C9–C16 118°, C9–C10–C11 121°, C10–C11–C12 120°, C11–C12–C13 120°, C11–C12–C15 120°, C13–C12–C15 120°, C12–C13–N14 180°, C12–C15–C16 120°, C9–C16–C15 122°

O=C(O)[SiH2]OCCCO:

19
O=C(O)[SiH2]OCCCO
O -196.0 -203.3 250.8
C -131.4 -145.6 167.0
O -172.9 -139.2 37.4
Si 34.5 -60.2 209.8
O 103.8 9.2 80.6
C 50.7 125.7 16.6
C 100.3 130.9 -126.1
C 56.4 10.5 -207.8
O -84.8 -1.2 -214.4
H -256.8 -187.6 32.9
H 123.7 -166.0 258.0
H -0.2 36.4 315.4
H -58.6 122.8 17.7
H 82.9 214.0 72.0
H 209.3 136.7 -126.0
H 61.5 221.8 -172.3
H 100.8 -80.4 -166.6
H 91.5 21.3 -310.3
H -114.4 -46.0 -134.7

Bonds of each atom but hydrogen, with their lengths:
O1: C2 120.5
C2: O1 120.5, O3 136.2, Si4 191.4
O3: C2 136.2, H10 97.0
Si4: C2 191.4, O5 162.2, H11 146.5, H12 147.3
O5: Si4 162.2, C6 143.1
C6: O5 143.1, C7 151.2, H13 109.3, H14 109.1
C7: C6 151.2, C8 152.0, H15 109.2, H16 109.1
C8: C7 152.0, O9 141.8, H17 109.2, H18 108.9
O9: C8 141.8, H19 96.1

Angles: O1–C2–O3 121°, O1–C2–Si4 122°, O3–C2–Si4 117°, C2–Si4–O5 113°, Si4–O5–C6 123°, O5–C6–C7 109°, C6–C7–C8 113°, C7–C8–O9 112°

C=C[C@@H](N)N/C=C\N(C)C:

25
C=C[C@@H](N)N/C=C\N(C)C
C -18.4 -58.9 -385.8
C -89.3 -89.6 -277.3
C -32.0 -144.2 -149.8
N 110.6 -172.4 -163.3
N -55.6 -49.5 -42.9
C -35.4 -96.3 86.7
C 5.0 -19.0 188.3
N 32.1 119.0 168.6
C 126.6 170.1 266.0
C -90.0 199.1 166.8
H -66.5 -19.2 -473.9
H 88.8 -71.3 -387.6
H -196.5 -74.4 -275.7
H -89.8 -233.6 -122.8
H 125.9 -248.5 -228.4
H 147.4 -201.4 -73.6
H -6.3 37.9 -58.3
H -61.3 -199.9 103.7
H 13.2 -60.1 288.5
H 148.6 274.4 244.0
H 87.7 164.0 368.7
H 219.2 113.3 260.5
H -140.2 199.8 264.6
H -65.4 301.7 139.8
H -158.8 158.9 92.9

Bonds of each atom but hydrogen, with their lengths:
C1: C2 133.2, H11 107.9, H12 107.9
C2: C1 133.2, C3 150.1, H13 108.3
C3: C2 150.1, N4 146.0, N5 144.8, H14 109.8
N4: C3 146.0, H15 101.3, H16 101.2
N5: C3 144.8, C6 139.3, H17 101.5
C6: N5 139.3, C7 133.9, H18 108.1
C7: C6 133.9, N8 142.0, H19 108.6
N8: C7 142.0, C9 145.0, C10 146.0
C9: N8 145.0, H20 108.8, H21 110.0, H22 108.8
C10: N8 146.0, H23 109.9, H24 108.9, H25 108.7

Angles: C1–C2–C3 125°, C2–C3–N4 111°, C2–C3–N5 109°, N4–C3–N5 111°, C3–N5–C6 116°, N5–C6–C7 124°, C6–C7–N8 121°, C7–N8–C9 112°, C7–N8–C10 112°, C9–N8–C10 111°

O=CC[C@@H](CCC(=O)O)c1ccncc1:

28
O=CC[C@@H](CCC(=O)O)c1ccncc1
O 183.6 17.8 269.4
C 76.9 65.8 298.7
C -48.8 48.7 217.8
C -26.8 -18.3 82.6
C -161.3 -59.4 21.8
C -148.3 -131.6 -111.4
C -86.3 -267.9 -97.9
O -64.5 -325.7 5.5
O -58.6 -321.8 -218.2
C 51.1 71.6 -10.6
C -1.7 192.0 -57.2
C 72.9 270.2 -144.2
N 194.9 237.5 -187.7
C 245.2 122.4 -142.4
C 178.2 37.4 -55.2
H 65.9 125.3 391.2
H -96.0 146.9 206.8
H -117.6 -10.5 279.1
H 32.3 -108.4 99.4
H -223.6 29.2 7.6
H -213.1 -124.2 92.6
H -89.3 -74.2 -183.0
H -246.2 -146.2 -157.5
H -21.5 -409.3 -200.9
H -100.1 225.5 -27.0
H 32.9 363.8 -181.2
H 344.4 96.8 -177.5
H 225.4 -53.6 -20.8

Bonds of each atom but hydrogen, with their lengths:
O1: C2 120.6
C2: O1 120.6, C3 150.5, H16 110.5
C3: C2 150.5, C4 152.5, H17 109.5, H18 109.5
C4: C3 152.5, C5 153.2, C10 151.1, H19 109.1
C5: C4 153.2, C6 152.1, H20 109.2, H21 109.1
C6: C5 152.1, C7 150.3, H22 109.1, H23 109.2
C7: C6 150.3, O8 120.4, O9 134.7
O8: C7 120.4
O9: C7 134.7, H24 96.6
C10: C4 151.1, C11 139.5, C15 139.0
C11: C10 139.5, C12 138.7, H25 108.2
C12: C11 138.7, N13 133.6, H26 108.3
N13: C12 133.6, C14 133.5
C14: N13 133.5, C15 139.0, H27 108.3
C15: C10 139.0, C14 139.0, H28 108.1

Angles: O1–C2–C3 124°, C2–C3–C4 114°, C3–C4–C5 110°, C3–C4–C10 111°, C5–C4–C10 112°, C4–C5–C6 114°, C5–C6–C7 113°, C6–C7–O8 126°, C6–C7–O9 112°, O8–C7–O9 123°, C4–C10–C11 122°, C4–C10–C15 122°, C11–C10–C15 117°, C10–C11–C12 120°, C11–C12–N13 124°, C12–N13–C14 116°, N13–C14–C15 124°, C10–C15–C14 119°